**Computed conformers (isolated molecules, atoms numbered as in the SMILES, hydrogens last, from a machine-learned potential, ±0.004 eV)**

**COc1ccc(C/C(O)=C/CN)cc1**

conformer: shape | ΔE (eV)
1: C1-O2-C3-C4 -180°; C5-C6-C7-C8 89°; C6-C7-C8-O9 178°; C7-C8-O9-H22 168°; C8-C10-C11-N12 37°; hydrogen bond O9-H···N12 1.84 Å | 0.000
2: C1-O2-C3-C4 0°; C5-C6-C7-C8 93°; C6-C7-C8-O9 177°; C7-C8-O9-H22 168°; C8-C10-C11-N12 38°; hydrogen bond O9-H···N12 1.85 Å | 0.000
3: C1-O2-C3-C4 179°; C5-C6-C7-C8 85°; C6-C7-C8-O9 70°; C7-C8-O9-H22 -166°; C8-C10-C11-N12 -36°; hydrogen bond O9-H···N12 1.85 Å | 0.017
4: C1-O2-C3-C4 180°; C5-C6-C7-C8 -71°; C6-C7-C8-O9 -68°; C7-C8-O9-H22 166°; C8-C10-C11-N12 36°; hydrogen bond O9-H···N12 1.85 Å | 0.020
5: C1-O2-C3-C4 -179°; C5-C6-C7-C8 80°; C6-C7-C8-O9 66°; C7-C8-O9-H22 170°; C8-C10-C11-N12 37°; hydrogen bond O9-H···N12 1.85 Å | 0.031

**COc1ccc(C/C(O)=C/Cl)cc1**

1: C1-O2-C3-C4 180°; C5-C6-C7-C8 88°; C6-C7-C8-O9 180°; C7-C8-O9-H21 -180° | 0.000
2: C1-O2-C3-C4 1°; C5-C6-C7-C8 97°; C6-C7-C8-O9 178°; C7-C8-O9-H21 180° | 0.001
3: C1-O2-C3-C4 1°; C5-C6-C7-C8 109°; C6-C7-C8-O9 -66°; C7-C8-O9-H21 178° | 0.032
4: C1-O2-C3-C4 0°; C5-C6-C7-C8 99°; C6-C7-C8-O9 67°; C7-C8-O9-H21 -178° | 0.036